Bond lengths and angles of COC(=O)CC1CCCCCC1 (computed, gas phase, atoms numbered as in the SMILES, hydrogens last)

| bond | length (Å) |
| --- | --- |
| C1-O2 | 1.431 |
| O2-C3 | 1.345 |
| C3=O4 | 1.205 |
| C3-C5 | 1.506 |
| C5-C6 | 1.524 |
| C6-C7 | 1.532 |
| C7-C8 | 1.530 |
| C8-C9 | 1.528 |
| C9-C10 | 1.525 |
| C10-C11 | 1.528 |
| C11-C12 | 1.531 |
| C12-C6 | 1.535 |

| angle | value (degrees) |
| --- | --- |
| C1-O2-C3 | 114.4 |
| O2-C3-O4 | 123.0 |
| O2-C3-C5 | 111.1 |
| O4-C3-C5 | 125.8 |
| C3-C5-C6 | 113.6 |
| C5-C6-C7 | 108.6 |
| C5-C6-C12 | 111.0 |
| C7-C6-C12 | 114.3 |
| C6-C7-C8 | 115.8 |
| C7-C8-C9 | 113.1 |
| C8-C9-C10 | 115.7 |
| C9-C10-C11 | 115.6 |
| C10-C11-C12 | 113.0 |
| C11-C12-C6 | 115.8 |